Enthalpies of isomers of C15H16N2O, calculated (isolated molecules, 298.15 K, machine-learned potential, ±0.8 kcal/mol):

isomer: relative enthalpy (kcal/mol)
CC(=O)Nc1cc(C)nc(Cc2ccccc2)c1: 0.0
CC(=O)Nc1cccc(-c2ccccc2)c1CN: 2.6
NC(=O)c1cccc(NCCc2ccccc2)c1: 3.6
CC(=O)Nc1cccc(NCc2ccccc2)c1: 8.2
CC(=O)c1cc(-c2ccccc2)nc(C(C)C)n1: 8.7
CN(C)c1ccccc1C(=O)Nc1ccccc1: 15.6
O=C(Cc1ccn[nH]1)c1ccc2c(c1)CCCC2: 20.7
c1ccc(NCc2ccc3c(c2)CNCO3)cc1: 28.4
C[C@H](N)Oc1ccccc1/C=C/c1cccnc1: 32.8
CC(=O)[C@H]1NC[C@@H]1Cc1cnc2ccccc2c1: 35.1
COc1ccc(-c2ccnc(C3CCC3)n2)cc1: 42.4
C(=C\n1ncc2c1CCCO2)/Cc1ccccc1: 53.2